Tautomers (calculated, isolated molecules, 298.15 K, ±1.9 kJ/mol):

{"tautomer_a": "CCCOC(S)=CC#N", "tautomer_b": "CCCOC(=S)CC#N", "delta_h_a_to_b_kj_per_mol": -35, "delta_g_a_to_b_kj_per_mol": -33}
{"tautomer_a": "C=C(O)NNC(O)=NC#N", "tautomer_b": "CC(=O)NNC(=O)NC#N", "delta_h_a_to_b_kj_per_mol": -116, "delta_g_a_to_b_kj_per_mol": -123}
{"tautomer_a": "C=C(O)NN=C(O)NC#N", "tautomer_b": "CC(=O)NNC(=O)NC#N", "delta_h_a_to_b_kj_per_mol": -144, "delta_g_a_to_b_kj_per_mol": -145}
{"tautomer_a": "CC(=O)NNC(O)=NC#N", "tautomer_b": "CC(=O)NNC(=O)NC#N", "delta_h_a_to_b_kj_per_mol": -18, "delta_g_a_to_b_kj_per_mol": -21}
{"tautomer_a": "CC(O)=NNC(=O)NC#N", "tautomer_b": "CC(=O)NNC(=O)NC#N", "delta_h_a_to_b_kj_per_mol": -20, "delta_g_a_to_b_kj_per_mol": -20}
{"tautomer_a": "C=C(O)CN1CC1C=C(O)O", "tautomer_b": "CC(=O)CN1CC1CC(=O)O", "delta_h_a_to_b_kj_per_mol": -125, "delta_g_a_to_b_kj_per_mol": -128}
{"tautomer_a": "CC(O)=CN1CC1C=C(O)O", "tautomer_b": "CC(=O)CN1CC1CC(=O)O", "delta_h_a_to_b_kj_per_mol": -127, "delta_g_a_to_b_kj_per_mol": -130}
{"tautomer_a": "C=C(O)CN1CC1CC(=O)O", "tautomer_b": "CC(=O)CN1CC1CC(=O)O", "delta_h_a_to_b_kj_per_mol": -42, "delta_g_a_to_b_kj_per_mol": -46}
{"tautomer_a": "CC(=O)CN1CC1C=C(O)O", "tautomer_b": "CC(=O)CN1CC1CC(=O)O", "delta_h_a_to_b_kj_per_mol": -76, "delta_g_a_to_b_kj_per_mol": -79}